Isomers of C5H6F2N2O3 (computed, gas phase, 298.15 K, ±0.2 kcal/mol):

isomer                   enthalpy above the lowest of these (kcal/mol)
NC(=O)/C=N/OC(=O)CC(F)F  0.0
NC(=O)/C=N\OC(=O)CC(F)F  3.4